## Calculated reaction energies (isolated molecules, 298.15 K, ±3 kJ/mol)

reaction: reaction enthalpy (kJ/mol) | ΔG (kJ/mol) | log10 K
- CS(=O)(=O)NC(Cl)S(C)(=O)=O + Cl = CS(=O)(=O)CNS(C)(=O)=O + ClCl: 107.7 | 105.5 | -18.5
- CS(=O)(=O)NCS(=O)(=O)CCl + Cl = CS(=O)(=O)CNS(C)(=O)=O + ClCl: 92.3 | 88.8 | -15.6
- Clc1cncc2nc[nH]c12 + Cl = c1cc2[nH]cnc2cn1 + ClCl: 120.9 | 119.2 | -20.9
- O=[N+]([O-])c1cc2[nH]cnc2cn1 + O = c1cc2[nH]cnc2cn1 + O[N+](=O)[O-]: 123.3 | 117.7 | -20.6
- O=[N+]([O-])c1cncc2nc[nH]c12 + O = c1cc2[nH]cnc2cn1 + O[N+](=O)[O-]: 130.8 | 124.3 | -21.8
- Clc1nccc2[nH]cnc12 + Cl = c1cc2[nH]cnc2cn1 + ClCl: 126.1 | 124.0 | -21.7
- N + O=C(O)C1CCN(C(=O)O)CC1 = NC(=O)N1CCC(C(=O)O)CC1 + O: 7.4 | 8.2 | -1.4
- NC(=O)N1CCC(Cl)(C(=O)O)CC1 + Cl = NC(=O)N1CCC(C(=O)O)CC1 + ClCl: 120.2 | 116.6 | -20.4
- NC(=O)N1CCC(C(=O)O)CC1Cl + Cl = NC(=O)N1CCC(C(=O)O)CC1 + ClCl: 139.0 | 136.8 | -24.0
- NC(=O)N1CCCCC1 + O=C=O = NC(=O)N1CCC(C(=O)O)CC1: 23.9 | 69.9 | -12.2